**Reaction energies (computed, gas phase, 298.15 K, from a machine-learned potential, ±0.6 kcal/mol)**

reaction: reaction enthalpy (kcal/mol) | Gibbs energy of reaction (kcal/mol) | log10 K
CN(C)CC(O)CN + chlorine, ClCl = CN(C)CC(O)(Cl)CN + hydrogen chloride, Cl: -35.9 | -34.9 | 25.6